Proton affinities, calculated (isolated molecules, 298.15 K, ±0.5 kcal/mol):

Nc1nc(C2CC2)cs1

{"ion_formed": "Nc1[nH+]c(C2CC2)cs1", "atom": "N", "proton_affinity_kcal_per_mol": 227.6}
{"ion_formed": "[NH3+]c1nc(C2CC2)cs1", "atom": "N", "proton_affinity_kcal_per_mol": 202.6}

C=NCCOC

{"ion_formed": "C=[NH+]CCOC", "atom": "N", "proton_affinity_kcal_per_mol": 222.5}

CC(=O)NCNCF

{"ion_formed": "CC(=[OH+])NCNCF", "atom": "O", "proton_affinity_kcal_per_mol": 214.1}
{"ion_formed": "CC(=O)NC[NH2+]CF", "atom": "N", "proton_affinity_kcal_per_mol": 214.0}

FC(F)C1NCCCO1

{"ion_formed": "FC(F)C1[NH2+]CCCO1", "atom": "N", "proton_affinity_kcal_per_mol": 218.6}

O=C(CO)C(O)Br

{"ion_formed": "OCC(=[OH+])C(O)Br", "atom": "O", "proton_affinity_kcal_per_mol": 190.3}
{"ion_formed": "O=C(C[OH2+])C(O)Br", "atom": "O", "proton_affinity_kcal_per_mol": 184.2}

CC#CNC(=S)NC#N

{"ion_formed": "CC#CNC(=[SH+])NC#N", "atom": "S", "proton_affinity_kcal_per_mol": 202.6}
{"ion_formed": "CC#CNC(=S)NC#[NH+]", "atom": "N", "proton_affinity_kcal_per_mol": 195.1}

COC=CB(O)O

{"ion_formed": "COC=CB(O)[OH2+]", "atom": "O", "proton_affinity_kcal_per_mol": 196.4}
{"ion_formed": "C[OH+]C=CB(O)O", "atom": "O", "proton_affinity_kcal_per_mol": 183.4}

O=NOCC(O)CF

{"ion_formed": "O=NOCC([OH2+])CF", "atom": "O", "proton_affinity_kcal_per_mol": 185.6}

2-aminothiophene (Nc1cccs1)

{"ion_formed": "[NH3+]c1cccs1", "atom": "N", "proton_affinity_kcal_per_mol": 205.9}

C#CCC(=O)C[N+](=O)[O-]

{"ion_formed": "C#CCC(=[OH+])C[N+](=O)[O-]", "atom": "O", "proton_affinity_kcal_per_mol": 186.9}

O=CC1CSC(O)C1

{"ion_formed": "O=CC1CSC([OH2+])C1", "atom": "O", "proton_affinity_kcal_per_mol": 204.6}
{"ion_formed": "O=CC1C[SH+]C(O)C1", "atom": "S", "proton_affinity_kcal_per_mol": 199.5}